Computed electron affinities of radicals (gas phase, 298.15 K, ±0.5 kcal/mol)

| radical | anion | electron affinity (kcal/mol) |
| --- | --- | --- |
| C=CN1CCO[C](C(C)=O)C1 | C=CN1CCO[C-](C(C)=O)C1 | 36.5 |
| [CH2]C(=O)C1CN(C=C)CCO1 | C=CN1CCOC(C([CH2-])=O)C1 | 48.0 |